# Conformers of CS(=O)(=O)c1nsnc1NCc1c(F)cc(/C=N/O)cc1NO (computed, isolated molecules, atoms numbered as in the SMILES, hydrogens last, ±0.4 kJ/mol)

{"conformer": "1", "shape": "C1-S2-C5-N6 44°; N8-C9-N10-C11 -11°; C9-N10-C11-C12 -72°; N10-C11-C12-C13 -72°; C15-C16-C17-N18 1°; hydrogen bond N10-H···O3 2.07 Å; hydrogen bond N22-H···N8 2.08 Å", "relative_energy_kj_per_mol": 0.0}
{"conformer": "2", "shape": "C1-S2-C5-N6 -55°; N8-C9-N10-C11 -12°; C9-N10-C11-C12 -73°; N10-C11-C12-C13 -73°; C15-C16-C17-N18 -179°; hydrogen bond N10-H···O3 2.06 Å; hydrogen bond N22-H···N8 2.09 Å", "relative_energy_kj_per_mol": 4.1}
{"conformer": "3", "shape": "C1-S2-C5-N6 -66°; N8-C9-N10-C11 -12°; C9-N10-C11-C12 -72°; N10-C11-C12-C13 -72°; C15-C16-C17-N18 -179°; hydrogen bond N10-H···O3 2.04 Å; hydrogen bond N22-H···N8 2.09 Å", "relative_energy_kj_per_mol": 4.1}
{"conformer": "4", "shape": "C1-S2-C5-N6 50°; N8-C9-N10-C11 -5°; C9-N10-C11-C12 -109°; N10-C11-C12-C13 -107°; C15-C16-C17-N18 -1°; hydrogen bond N10-H···O4 2.01 Å; hydrogen bond O23-H···N8 1.92 Å", "relative_energy_kj_per_mol": 8.0}
{"conformer": "5", "shape": "C1-S2-C5-N6 30°; N8-C9-N10-C11 -25°; C9-N10-C11-C12 -71°; N10-C11-C12-C13 120°; C15-C16-C17-N18 -180°; hydrogen bond N10-H···O3 2.21 Å; hydrogen bond O23-H···O3 2.00 Å", "relative_energy_kj_per_mol": 8.3}